## Heats of reaction, calculated (gas phase, 298.15 K, ±0.04 eV)

reaction: reaction enthalpy (eV) | ΔG (eV) | log10 K
CSc1ccc2c(-c3ccccc3)c[nH]c2c1 + hydrogen peroxide, OO -> CS(=O)c1ccc2c(-c3ccccc3)c[nH]c2c1 + water, O: -2.270 | -2.206 | 37.3
CSc1ccc2c(-c3ccccc3)c[nH]c2c1 + chlorine, ClCl -> CSc1ccc2c(-c3ccccc3Cl)c[nH]c2c1 + hydrogen chloride, Cl: -1.210 | -1.192 | 20.1
CSc1ccc2c(-c3ccccc3)c[nH]c2c1 + chlorine, ClCl -> CSc1ccc2c(-c3ccccc3)c[nH]c2c1Cl + hydrogen chloride, Cl: -1.275 | -1.256 | 21.2
CSc1ccc2c(-c3ccccc3)c[nH]c2c1 + chlorine, ClCl -> ClCSc1ccc2c(-c3ccccc3)c[nH]c2c1 + hydrogen chloride, Cl: -1.196 | -1.163 | 19.7
CSc1ccc2c(Br)c[nH]c2c1 + hydrogen peroxide, OO -> CS(=O)c1ccc2c(Br)c[nH]c2c1 + water, O: -2.279 | -2.199 | 37.2
CSc1ccc2c(Br)c[nH]c2c1 + nitric acid, O[N+](=O)[O-] -> CSc1ccc2c(Br)c[nH]c2c1[N+](=O)[O-] + water, O: -1.190 | -1.097 | 18.5
CSc1ccc2c(Br)c[nH]c2c1 + hydrogen chloride, Cl -> CSc1ccc2c(Cl)c[nH]c2c1 + hydrogen bromide, Br: 0.073 | 0.073 | -1.2
CSc1ccc2c(Br)c[nH]c2c1 + nitric acid, O[N+](=O)[O-] -> CSc1ccc2c(Br)c([N+](=O)[O-])[nH]c2c1 + water, O: -1.155 | -1.086 | 18.4
CSc1ccc2c(C(C)=O)c[nH]c2c1 + nitric acid, O[N+](=O)[O-] -> CSc1cc2[nH]cc(C(C)=O)c2cc1[N+](=O)[O-] + water, O: -1.119 | -1.058 | 17.9
CSc1ccc2c(C(C)=O)c[nH]c2c1 + chlorine, ClCl -> CSc1cc2[nH]cc(C(C)=O)c2cc1Cl + hydrogen chloride, Cl: -1.201 | -1.180 | 19.9
CSc1ccc2c(C(C)=O)c[nH]c2c1 + nitric acid, O[N+](=O)[O-] -> CSc1ccc2c(C(C)=O)c([N+](=O)[O-])[nH]c2c1 + water, O: -1.014 | -0.933 | 15.8
CSc1ccc2c(C(C)=O)c[nH]c2c1 + chlorine, ClCl -> CC(=O)c1c[nH]c2cc(SCCl)ccc12 + hydrogen chloride, Cl: -1.191 | -1.159 | 19.6
CSc1ccc2c(C(C)C)c[nH]c2c1 + chlorine, ClCl -> CSc1ccc2c(C(C)(C)Cl)c[nH]c2c1 + hydrogen chloride, Cl: -1.431 | -1.360 | 23.0
CSc1ccc2c(C(C)C)c[nH]c2c1 + chlorine, ClCl -> CSc1cc2[nH]cc(C(C)C)c2cc1Cl + hydrogen chloride, Cl: -1.237 | -1.200 | 20.3
CSc1ccc2c(C(C)C)c[nH]c2c1 + nitric acid, O[N+](=O)[O-] -> CSc1cc([N+](=O)[O-])c2c(C(C)C)c[nH]c2c1 + water, O: -1.195 | -1.093 | 18.5
CSc1ccc2c(C(C)C)c[nH]c2c1 + hydrogen peroxide, OO -> CC(C)c1c[nH]c2cc(S(C)=O)ccc12 + water, O: -2.286 | -2.206 | 37.3
CSc1ccc2c(C(F)(F)F)c[nH]c2c1 + chlorine, ClCl -> CSc1cc(Cl)c2c(C(F)(F)F)c[nH]c2c1 + hydrogen chloride, Cl: -1.180 | -1.140 | 19.3
CSc1ccc2c(C(F)(F)F)c[nH]c2c1 + methane, C -> CSc1ccc2c(C)c[nH]c2c1 + fluoroform, FC(F)F: 0.275 | 0.184 | -3.1
CSc1ccc2c(C(F)(F)F)c[nH]c2c1 + chlorine, ClCl -> CSc1ccc2c(C(F)(F)F)c(Cl)[nH]c2c1 + hydrogen chloride, Cl: -1.068 | -1.041 | 17.6
CSc1ccc2c(C(F)(F)F)c[nH]c2c1 + chlorine, ClCl -> FC(F)(F)c1c[nH]c2cc(SCCl)ccc12 + hydrogen chloride, Cl: -1.202 | -1.150 | 19.4
CSc1ccc2c(C)c[nH]c2c1 + nitric acid, O[N+](=O)[O-] -> CSc1cc2[nH]cc(C)c2cc1[N+](=O)[O-] + water, O: -1.191 | -1.114 | 18.8
CSc1ccc2c(C)c[nH]c2c1 + chlorine, ClCl -> CSc1ccc2c(C)c[nH]c2c1Cl + hydrogen chloride, Cl: -1.293 | -1.261 | 21.3
CSc1ccc2c(C)c[nH]c2c1 + hydrogen peroxide, OO -> Cc1c[nH]c2cc(S(C)=O)ccc12 + water, O: -2.288 | -2.210 | 37.3
CSc1ccc2c(C)c[nH]c2c1 + chlorine, ClCl -> CSc1ccc2c(CCl)c[nH]c2c1 + hydrogen chloride, Cl: -1.204 | -1.175 | 19.9
CSc1ccc2c(C=O)c[nH]c2c1 + methylamine, CN -> CN=Cc1c[nH]c2cc(SC)ccc12 + water, O: -0.170 | -0.133 | 2.3
CSc1ccc2c(C=O)c[nH]c2c1 + chlorine, ClCl -> CSc1cc(Cl)c2c(C=O)c[nH]c2c1 + hydrogen chloride, Cl: -1.156 | -1.154 | 19.5
CSc1ccc2c(C=O)c[nH]c2c1 + methanol, CO -> COC(O)c1c[nH]c2cc(SC)ccc12: -0.281 | 0.245 | -4.1
CSc1ccc2c(C=O)c[nH]c2c1 + hydroxylamine, NO -> CSc1ccc2c(C=NO)c[nH]c2c1 + water, O: -0.484 | -0.429 | 7.3
CSc1ccc2c(CN)c[nH]c2c1 + methane, C -> methylamine, CN + CSc1ccc2c(C)c[nH]c2c1: 0.185 | 0.081 | -1.4
CSc1ccc2c(CN)c[nH]c2c1 + chlorine, ClCl -> NCc1c[nH]c2cc(SCCl)ccc12 + hydrogen chloride, Cl: -1.207 | -1.170 | 19.8
CSc1ccc2c(CN)c[nH]c2c1 + chlorine, ClCl -> CSc1ccc2c(C(N)Cl)c[nH]c2c1 + hydrogen chloride, Cl: -1.527 | -1.490 | 25.2
CSc1ccc2c(CN)c[nH]c2c1 + nitric acid, O[N+](=O)[O-] -> CSc1ccc2c(CN)c[nH]c2c1[N+](=O)[O-] + water, O: -1.231 | -1.147 | 19.4
CSc1ccc2c(Cl)c[nH]c2c1 + hydrogen peroxide, OO -> CS(=O)c1ccc2c(Cl)c[nH]c2c1 + water, O: -2.279 | -2.200 | 37.2
CSc1ccc2c(Cl)c[nH]c2c1 + chlorine, ClCl -> CSc1cc2[nH]cc(Cl)c2cc1Cl + hydrogen chloride, Cl: -1.214 | -1.179 | 19.9
CSc1ccc2c(Cl)c[nH]c2c1 + nitric acid, O[N+](=O)[O-] -> CSc1ccc2c(Cl)c([N+](=O)[O-])[nH]c2c1 + water, O: -1.154 | -1.087 | 18.4
CSc1ccc2c(Cl)c[nH]c2c1 + chlorine, ClCl -> ClCSc1ccc2c(Cl)c[nH]c2c1 + hydrogen chloride, Cl: -1.206 | -1.159 | 19.6
CSc1ccc2c(N(C)C)c[nH]c2c1 + chlorine, ClCl -> CN(C)c1c[nH]c2cc(SCCl)ccc12 + hydrogen chloride, Cl: -1.200 | -1.166 | 19.7
CSc1ccc2c(N(C)C)c[nH]c2c1 + chlorine, ClCl -> CSc1cc(Cl)c2c(N(C)C)c[nH]c2c1 + hydrogen chloride, Cl: -1.196 | -1.163 | 19.7
CSc1ccc2c(N(C)C)c[nH]c2c1 + hydrogen peroxide, OO -> CN(C)c1c[nH]c2cc(S(C)=O)ccc12 + water, O: -2.222 | -2.161 | 36.5
CSc1ccc2c(N(C)C)c[nH]c2c1 + chlorine, ClCl -> CSc1ccc2c(N(C)C)c(Cl)[nH]c2c1 + hydrogen chloride, Cl: -1.104 | -1.113 | 18.8
CSc1ccc2c(SC)c[nH]c2c1 + chlorine, ClCl -> CSc1c[nH]c2cc(SCCl)ccc12 + hydrogen chloride, Cl: -1.196 | -1.164 | 19.7
CSc1ccc2c(SC)c[nH]c2c1 + chlorine, ClCl -> CSc1ccc2c(SC)c(Cl)[nH]c2c1 + hydrogen chloride, Cl: -1.177 | -1.174 | 19.8
CSc1ccc2c(SC)c[nH]c2c1 + hydrogen peroxide, OO -> CSc1ccc2c(S(C)=O)c[nH]c2c1 + water, O: -2.157 | -2.096 | 35.4
CSc1ccc2c(SC)c[nH]c2c1 + chlorine, ClCl -> CSc1cc2[nH]cc(SC)c2cc1Cl + hydrogen chloride, Cl: -1.213 | -1.191 | 20.1
Cc1c[nH]c2cc(-c3ccccc3)ccc12 + nitric acid, O[N+](=O)[O-] -> Cc1c[nH]c2c([N+](=O)[O-])c(-c3ccccc3)ccc12 + water, O: -1.246 | -1.166 | 19.7
Cc1c[nH]c2cc(-c3ccccc3)ccc12 + chlorine, ClCl -> ClCc1c[nH]c2cc(-c3ccccc3)ccc12 + hydrogen chloride, Cl: -1.208 | -1.172 | 19.8
Cc1c[nH]c2cc(-c3ccccc3)ccc12 + chlorine, ClCl -> Cc1c[nH]c2cc(-c3ccccc3)c(Cl)cc12 + hydrogen chloride, Cl: -1.191 | -1.165 | 19.7
Cc1c[nH]c2cc(-c3ccccc3)ccc12 + chlorine, ClCl -> Cc1c[nH]c2c(Cl)c(-c3ccccc3)ccc12 + hydrogen chloride, Cl: -1.261 | -1.233 | 20.8